## Electron affinities of radicals (computed, isolated molecules, 298.15 K, from a machine-learned potential, ±0.5 kcal/mol)

{"radical": "N[CH]C(=O)CCC=O", "anion": "N[CH-]C(=O)CCC=O", "electron_affinity_kcal_per_mol": 32.8}
{"radical": "[NH]CC(=O)CCC=O", "anion": "[NH-]CC(=O)CCC=O", "electron_affinity_kcal_per_mol": 35.7}
{"radical": "NCC(=O)C[CH]C=O", "anion": "NCC(=O)C[CH-]C=O", "electron_affinity_kcal_per_mol": 53.8}
{"radical": "NCC(=O)[CH]CC=O", "anion": "NCC(=O)[CH-]CC=O", "electron_affinity_kcal_per_mol": 54.9}